Calculated enthalpies of homolysis of c1[nH]cc2c1CCNC2 (isolated molecules, 298.15 K, ±0.02 eV)

bond	radicals formed	enthalpy of homolysis (eV)
C-H	[CH]1NCCc2c[nH]cc21 + hydrogen atom, [H]	3.548
C-H	[CH]1CNCc2c[nH]cc21 + hydrogen atom, [H]	3.803
N-H	C1=C2CCNCC2=C[N]1 + hydrogen atom, [H]	3.995
C-H	[CH]1Cc2c[nH]cc2CN1 + hydrogen atom, [H]	4.021
N-H	c1[nH]cc2c1CC[N]C2 + hydrogen atom, [H]	4.115
C-H	[c]1[nH]cc2c1CNCC2 + hydrogen atom, [H]	5.171
C-H	[c]1[nH]cc2c1CCNC2 + hydrogen atom, [H]	5.172